One bond to hydrogen stretched or pressed: calculated positions (Å) and forces (eV/Å, ±0.009); atoms in the order of the SMILES, hydrogens last

molecule,bond,relaxed length (Å),length (Å),"force on H, away from its neighbour (eV/Å)",energy above the relaxed shape (eV)
C[Si](C)(C)c1cc(C2CCC2)no1,C10–H28,1.09,1.42,-4.44,0.99
C[C@@H]1C[C@@H]1B(O)O,C1–H10,1.08,1.42,-4.41,0.98

C[Si](C)(C)c1cc(C2CCC2)no1

atom x y z Fx Fy Fz
C1 2.68 -1.74 0.52 -0.02 0.00 0.01
Si2 1.44 -1.27 1.84 0.02 -0.02 0.00
C3 0.66 -2.78 2.59 0.02 0.00 -0.02
C4 2.22 -0.21 3.15 -0.01 -0.01 0.00
C5 0.11 -0.28 0.97 -0.04 0.04 -0.03
C6 -0.08 0.12 -0.31 0.02 -0.03 0.05
C7 -1.31 0.85 -0.29 -0.02 0.01 0.03
C8 -2.00 1.52 -1.42 -0.01 0.01 0.01
C9 -2.29 0.70 -2.71 -0.26 0.18 0.00
C10 -1.98 1.97 -3.53 -2.99 1.91 -0.50
C11 -1.21 2.51 -2.30 -0.29 0.13 -0.03
N12 -1.81 0.89 0.92 0.01 0.00 -0.04
O13 -0.93 0.18 1.72 0.02 -0.01 -0.01
H14 3.49 -2.33 0.95 0.01 0.00 0.00
H15 3.12 -0.85 0.06 0.01 0.00 -0.01
H16 2.21 -2.33 -0.27 0.01 0.00 0.00
H17 -0.10 -2.50 3.32 -0.02 0.00 0.01
H18 1.40 -3.39 3.11 0.00 0.00 0.01
H19 0.18 -3.40 1.83 0.00 0.00 -0.01
H20 2.67 0.68 2.72 0.00 0.00 0.00
H21 2.99 -0.76 3.69 0.00 0.00 0.00
H22 1.47 0.11 3.88 0.00 0.01 0.00
H23 0.55 -0.08 -1.16 0.01 0.00 -0.01
H24 -2.91 1.98 -1.05 0.01 -0.01 -0.02
H25 -3.28 0.25 -2.80 0.02 -0.02 0.01
H26 -1.53 -0.06 -2.86 0.04 0.02 -0.06
H27 -1.44 1.85 -4.46 -0.27 0.18 -0.08
H28 -3.15 2.73 -3.77 3.68 -2.37 0.73
H29 -0.15 2.23 -2.35 0.02 -0.03 -0.07
H30 -1.29 3.57 -2.06 0.02 -0.01 0.01

C[C@@H]1C[C@@H]1B(O)O

atom x y z Fx Fy Fz
C1 -0.03 -1.86 -0.08 3.34 -0.84 -0.12
C2 -0.21 -0.77 0.94 0.39 -0.14 0.03
C3 -1.32 0.22 0.84 -0.07 0.03 -0.11
C4 0.11 0.69 0.63 -0.04 -0.04 0.00
B5 0.58 1.16 -0.77 0.04 0.00 -0.02
O6 1.66 1.99 -0.95 -0.02 -0.01 0.02
O7 -0.08 0.76 -1.89 -0.02 -0.01 0.02
H8 -0.62 -2.73 0.20 0.30 -0.12 0.00
H9 -0.36 -1.52 -1.06 0.30 -0.06 -0.07
H10 1.33 -2.25 -0.18 -4.23 1.21 0.27
H11 0.06 -1.05 1.95 -0.01 0.00 -0.03
H12 -1.93 0.17 -0.05 0.01 0.02 0.01
H13 -1.82 0.53 1.73 0.00 -0.04 0.01
H14 0.53 1.23 1.48 0.00 0.00 0.01
H15 2.09 2.23 -0.13 0.00 0.00 -0.01
H16 0.32 1.12 -2.68 0.01 0.00 -0.01